Electron affinities of radicals, calculated (gas phase, 298.15 K, from a machine-learned potential, ±2 kJ/mol):

radical,anion,electron affinity (kJ/mol)
C=CCNC(=O)[C](N)CN,C=CCNC(=O)[C-](N)CN,97.2
c1nsc2c1C[N]CC2,c1nsc2c1C[N-]CC2,126.3
C=CCNC(=O)C([NH])CN,C=CCNC(=O)C([NH-])CN,166.7
COCNS(=O)(=O)[CH]F,COCNS(=O)(=O)[CH-]F,208.2
COCN=CC[O],COCN=CC[O-],221.3
NCCNS(=O)(=O)[CH]Cl,NCCNS(=O)(=O)[CH-]Cl,227.3
[O]Cc1cccnc1C1CC1,[O-]Cc1cccnc1C1CC1,227.3
NC(=O)[CH]NS(=O)(=O)c1cccc(C(N)=O)c1,NC(=O)[CH-]NS(=O)(=O)c1cccc(C(N)=O)c1,254.6
[O]Cc1cc(C=O)cc(C=O)c1,O=Cc1cc(C=O)cc(C[O-])c1,263.3
C=CC[N]C(=O)C(N)CN,C=CC[N-]C(=O)C(N)CN,297.7
NCC[N]S(=O)(=O)CCl,NCC[N-]S(=O)(=O)CCl,326.8
COC[N]S(=O)(=O)CF,COC[N-]S(=O)(=O)CF,341.7
NC(=O)C[N]S(=O)(=O)c1cccc(C(N)=O)c1,NC(=O)C[N-]S(=O)(=O)c1cccc(C(N)=O)c1,379.6
[NH]C(=O)c1cccc(S(=O)(=O)NCC(N)=O)c1,[NH-]C(=O)c1cccc(S(=O)(=O)NCC(N)=O)c1,392.3
[NH]C(=O)CNS(=O)(=O)c1cccc(C(N)=O)c1,[NH-]C(=O)CNS(=O)(=O)c1cccc(C(N)=O)c1,402.2